**Conformers of C#CC[SiH2]OCc1ccc(C(F)(F)F)cc1 (calculated, gas phase, atoms numbered as in the SMILES, hydrogens last, from a machine-learned potential, ±0.1 kcal/mol)**

conformer: shape, relative energy (kcal/mol)
1: C2-C3-Si4-O5 60°; C3-Si4-O5-C6 80°; Si4-O5-C6-C7 -71°; O5-C6-C7-C8 133°; C9-C10-C11-F12 83°, 0.00
2: C2-C3-Si4-O5 177°; C3-Si4-O5-C6 75°; Si4-O5-C6-C7 -72°; O5-C6-C7-C8 124°; C9-C10-C11-F12 -32°, 0.04
3: C2-C3-Si4-O5 -70°; C3-Si4-O5-C6 63°; Si4-O5-C6-C7 -100°; O5-C6-C7-C8 162°; C9-C10-C11-F12 -164°, 0.12
4: C2-C3-Si4-O5 -73°; C3-Si4-O5-C6 53°; Si4-O5-C6-C7 -99°; O5-C6-C7-C8 148°; C9-C10-C11-F12 86°, 0.25
5: C2-C3-Si4-O5 63°; C3-Si4-O5-C6 -83°; Si4-O5-C6-C7 -86°; O5-C6-C7-C8 -36°; C9-C10-C11-F12 157°, 0.73